**Electron affinities of radicals, calculated (gas phase, 298.15 K, machine-learned potential, ±0.6 kcal/mol)**

radical: anion, electron affinity (kcal/mol)
CC(=O)N[C](N)C(=O)NCc1ccco1: CC(=O)N[C-](N)C(=O)NCc1ccco1, 28.8
CC(=O)NC([NH])C(=O)NCc1ccco1: CC(=O)NC([NH-])C(=O)NCc1ccco1, 46.5
[CH2]C(=O)NC(N)C(=O)NCc1ccco1: [CH2-]C(=O)NC(N)C(=O)NCc1ccco1, 47.3
CSC1CCCC([O])O1: CSC1CCCC([O-])O1, 60.4
O=C([N]C(Cc1c[nH]nn1)C1CCCCO1)NC1CCOC1: O=C([N-]C(Cc1c[nH]nn1)C1CCCCO1)NC1CCOC1, 65.4
O=C([N]C1CCOC1)NC(Cc1c[nH]nn1)C1CCCCO1: O=C([N-]C1CCOC1)NC(Cc1c[nH]nn1)C1CCCCO1, 65.9
CC(=O)[N]C(N)C(=O)NCc1ccco1: CC(=O)[N-]C(N)C(=O)NCc1ccco1, 79.7
O=C(NC1CCOC1)NC(CC1=C[N]N=N1)C1CCCCO1: O=C(NC1CCOC1)NC(Cc1c[n-]nn1)C1CCCCO1, 82.5
CC(=O)NC(N)C(=O)[N]Cc1ccco1: CC(=O)NC(N)C(=O)[N-]Cc1ccco1, 82.7